Conformers, calculated (gas phase, atoms numbered as in the SMILES, hydrogens last, ±0.1 kcal/mol):

CC(=O)NCc1cccc(Cc2ccccc2)c1

conformer: shape | relative energy (kcal/mol)
- 1: C1-C2-N4-C5 -168°; C2-N4-C5-C6 95°; N4-C5-C6-C7 132°; C9-C10-C11-C12 -144°; C10-C11-C12-C13 -99° | 0.00
- 2: C1-C2-N4-C5 -170°; C2-N4-C5-C6 86°; N4-C5-C6-C7 105°; C9-C10-C11-C12 -98°; C10-C11-C12-C13 97° | 0.31
- 3: C1-C2-N4-C5 -176°; C2-N4-C5-C6 93°; N4-C5-C6-C7 -74°; C9-C10-C11-C12 124°; C10-C11-C12-C13 122° | 0.73
- 4: C1-C2-N4-C5 177°; C2-N4-C5-C6 -94°; N4-C5-C6-C7 -117°; C9-C10-C11-C12 -79°; C10-C11-C12-C13 105° | 0.91

CC(=O)NCc1cccc(N)c1

- 1: C1-C2-N4-C5 -177°; C2-N4-C5-C6 95°; N4-C5-C6-C7 115°; C9-C10-N11-H22 159° | 0.00
- 2: C1-C2-N4-C5 174°; C2-N4-C5-C6 -89°; N4-C5-C6-C7 -100°; C9-C10-N11-H22 159° | 0.08
- 3: C1-C2-N4-C5 -175°; C2-N4-C5-C6 98°; N4-C5-C6-C7 -66°; C9-C10-N11-H22 -155° | 0.61
- 4: C1-C2-N4-C5 -174°; C2-N4-C5-C6 94°; N4-C5-C6-C7 -72°; C9-C10-N11-H22 -155° | 0.61
- 5: C1-C2-N4-C5 -176°; C2-N4-C5-C6 -175°; N4-C5-C6-C7 -98°; C9-C10-N11-H22 -27° | 1.00

CC(=O)Nc1cccc(CN)c1

- 1: C1-C2-N4-C5 -176°; C2-N4-C5-C6 -2°; C8-C9-C10-N11 -148°; C9-C10-N11-H22 -175° | 0.00
- 2: C1-C2-N4-C5 177°; C2-N4-C5-C6 -171°; C8-C9-C10-N11 100°; C9-C10-N11-H22 61° | 0.21
- 3: C1-C2-N4-C5 177°; C2-N4-C5-C6 -180°; C8-C9-C10-N11 -35°; C9-C10-N11-H22 -68° | 0.33
- 4: C1-C2-N4-C5 -176°; C2-N4-C5-C6 -2°; C8-C9-C10-N11 -40°; C9-C10-N11-H22 176° | 0.70
- 5: C1-C2-N4-C5 176°; C2-N4-C5-C6 -165°; C8-C9-C10-N11 -124°; C9-C10-N11-H22 -177° | 1.24

CC(=O)Nc1cccc(COC(C)=O)c1

- 1: C1-C2-N4-C5 -178°; C2-N4-C5-C6 -1°; C8-C9-C10-O11 86°; C9-C10-O11-C12 85°; C10-O11-C12-C13 -177° | 0.00
- 2: C1-C2-N4-C5 177°; C2-N4-C5-C6 3°; C8-C9-C10-O11 98°; C9-C10-O11-C12 -85°; C10-O11-C12-C13 176° | 0.88
- 3: C1-C2-N4-C5 178°; C2-N4-C5-C6 -179°; C8-C9-C10-O11 -117°; C9-C10-O11-C12 -177°; C10-O11-C12-C13 179° | 1.34
- 4: C1-C2-N4-C5 178°; C2-N4-C5-C6 1°; C8-C9-C10-O11 -103°; C9-C10-O11-C12 180°; C10-O11-C12-C13 -180° | 1.40
- 5: C1-C2-N4-C5 179°; C2-N4-C5-C6 -180°; C8-C9-C10-O11 72°; C9-C10-O11-C12 -178°; C10-O11-C12-C13 -180° | 1.42

CC(=O)Nc1cccc(COC(F)(F)F)c1

- 1: C1-C2-N4-C5 177°; C2-N4-C5-C6 -177°; C8-C9-C10-O11 -39°; C9-C10-O11-C12 178°; C10-O11-C12-F13 60° | 0.00
- 2: C1-C2-N4-C5 -179°; C2-N4-C5-C6 -3°; C8-C9-C10-O11 -147°; C9-C10-O11-C12 -172°; C10-O11-C12-F13 -58° | 0.02
- 3: C1-C2-N4-C5 179°; C2-N4-C5-C6 -178°; C8-C9-C10-O11 -90°; C9-C10-O11-C12 179°; C10-O11-C12-F13 59° | 0.09
- 4: C1-C2-N4-C5 -179°; C2-N4-C5-C6 -4°; C8-C9-C10-O11 -102°; C9-C10-O11-C12 -173°; C10-O11-C12-F13 63° | 0.13
- 5: C1-C2-N4-C5 178°; C2-N4-C5-C6 180°; C8-C9-C10-O11 48°; C9-C10-O11-C12 92°; C10-O11-C12-F13 -55° | 0.47

CC(=O)Nc1cccc(Cc2ccc(N)cc2)c1

- 1: C1-C2-N4-C5 -177°; C2-N4-C5-C6 -1°; C8-C9-C10-C11 167°; C9-C10-C11-C12 -82°; C13-C14-N15-H30 -156° | 0.00
- 2: C1-C2-N4-C5 -178°; C2-N4-C5-C6 0°; C8-C9-C10-C11 134°; C9-C10-C11-C12 -61°; C13-C14-N15-H30 -156° | 0.16
- 3: C1-C2-N4-C5 177°; C2-N4-C5-C6 179°; C8-C9-C10-C11 -68°; C9-C10-C11-C12 -65°; C13-C14-N15-H30 -28° | 0.46
- 4: C1-C2-N4-C5 180°; C2-N4-C5-C6 -1°; C8-C9-C10-C11 -120°; C9-C10-C11-C12 41°; C13-C14-N15-H30 -27° | 0.47
- 5: C1-C2-N4-C5 -180°; C2-N4-C5-C6 -177°; C8-C9-C10-C11 50°; C9-C10-C11-C12 -114°; C13-C14-N15-H30 -27° | 0.51